A distorted molecule, calculated positions (pm) and forces (nN, ±0.014). Atoms in the order of the SMILES, hydrogens last

# CC(=O)O[C@H]1[C@@H]2C=C[C@@H]21

Energy above the relaxed shape: 238 zJ

atom x y z Fx Fy Fz
C1 -33.0 -307.6 72.6 -0.009 -0.005 -0.008
C2 -5.0 -162.7 98.0 0.067 -0.054 0.009
O3 51.4 -117.1 193.6 0.029 0.047 0.013
O4 -53.0 -86.5 -3.5 0.803 0.373 -0.210
C5 -30.4 51.7 10.4 -4.437 -0.489 3.634
C6 76.0 119.0 -53.4 15.297 -13.318 -5.208
C7 94.7 254.6 -36.5 -0.862 6.102 1.472
C8 -28.8 273.9 -86.5 -1.746 2.226 -0.485
C9 -48.7 127.5 -118.1 -4.865 1.739 -1.228
H10 17.1 -338.5 -19.0 -0.006 0.007 0.005
H11 2.9 -366.4 156.2 -0.009 0.009 0.005
H12 -139.7 -322.7 58.6 -0.005 -0.003 0.004
H13 -60.9 93.3 105.6 -0.681 -0.227 0.029
H14 167.5 39.9 -99.2 -4.008 3.607 2.210
H15 163.0 316.8 19.5 -0.053 -0.219 0.026
H16 -97.4 357.2 -85.4 -0.075 0.252 -0.194
H17 -91.2 80.7 -205.3 0.560 -0.045 -0.076